Bond lengths and angles, computed (gas phase, atoms numbered as in the SMILES, hydrogens last)

CC(=O)O[C@@H](CCC#N)c1ccc(C#N)cc1:

bond: length (Å)
C1-C2: 1.495
C2=O3: 1.203
C2-O4: 1.357
O4-C5: 1.431
C5-C6: 1.530
C6-C7: 1.531
C7-C8: 1.464
C8#N9: 1.156
C5-C10: 1.506
C10:C11: 1.394
C11:C12: 1.389
C12:C13: 1.395
C13-C14: 1.435
C14#N15: 1.158
C13:C16: 1.397
C16:C17: 1.386
C17:C10: 1.395

angle: value (degrees)
C1-C2-O3: 126.5
C1-C2-O4: 110.6
O3-C2-O4: 122.9
C2-O4-C5: 116.0
O4-C5-C6: 110.8
O4-C5-C10: 107.6
C6-C5-C10: 111.9
C5-C6-C7: 114.4
C6-C7-C8: 113.2
C7-C8-N9: 179.0
C5-C10-C11: 121.9
C5-C10-C17: 118.7
C11-C10-C17: 119.3
C10-C11-C12: 120.3

CP(C)C[C@@](O)(C#N)c1ccc(F)cc1:

bond: length (Å)
C1-P2: 1.833
P2-C3: 1.831
P2-C4: 1.855
C4-C5: 1.540
C5-O6: 1.410
C5-C7: 1.487
C7#N8: 1.157
C5-C9: 1.518
C9:C10: 1.392
C10:C11: 1.390
C11:C12: 1.382
C12-F13: 1.342
C12:C14: 1.383
C14:C15: 1.389
C15:C9: 1.392

angle: value (degrees)
C1-P2-C3: 99.9
C1-P2-C4: 98.2
C3-P2-C4: 101.4
P2-C4-C5: 113.2
C4-C5-O6: 110.5
C4-C5-C7: 108.9
C4-C5-C9: 110.0
O6-C5-C7: 109.5
O6-C5-C9: 108.3
C7-C5-C9: 109.7
C5-C7-N8: 177.4
C5-C9-C10: 119.5
C5-C9-C15: 120.8
C10-C9-C15: 119.6